# Calculated deprotonation enthalpies (isolated molecules, 298.15 K, from a machine-learned potential, ±0.6 kcal/mol)

## CC(=O)NC(CCCl)Cc1ccccc1

ion formed,atom,deprotonation enthalpy (kcal/mol)
CC(=O)[N-]C(CCCl)Cc1ccccc1,N,349.1
[CH2-]C(=O)NC(CCCl)Cc1ccccc1,C,368.1

## CC(=O)NC(CCN(C)C)CC(=O)O

ion formed,atom,deprotonation enthalpy (kcal/mol)
CC(=O)NC(CCN(C)C)CC(=O)[O-],O,333.5
CC(=O)[N-]C(CCN(C)C)CC(=O)O,N,348.8
CC(=O)NC([CH-]C(=O)O)CCN(C)C,C,355.8
[CH2-]C(=O)NC(CCN(C)C)CC(=O)O,C,359.2

## CC(=O)NC(CCN)CCS(C)(=O)=O

ion formed,atom,deprotonation enthalpy (kcal/mol)
CC(=O)[N-]C(CCN)CCS(C)(=O)=O,N,347.5
CC(=O)NC(C[CH-]S(C)(=O)=O)CCN,C,356.2
[CH2-]S(=O)(=O)CCC(CCN)NC(C)=O,C,357.8
CC(=O)NC(CC[NH-])CCS(C)(=O)=O,N,367.6
[CH2-]C(=O)NC(CCN)CCS(C)(=O)=O,C,368.7

## CC(=O)NC(CCN)CN(C)C

ion formed,atom,deprotonation enthalpy (kcal/mol)
CC(=O)[N-]C(CCN)CN(C)C,N,357.2
[CH2-]C(=O)NC(CCN)CN(C)C,C,375.2

## CC(=O)NC(CCS)C[N+](=O)[O-]

ion formed,atom,deprotonation enthalpy (kcal/mol)
CC(=O)NC(CC[S-])C[N+](=O)[O-],S,332.0
CC(=O)NC([CH-][N+](=O)[O-])CCS,C,337.5
CC(=O)[N-]C(CCS)C[N+](=O)[O-],N,341.9
[CH2-]C(=O)NC(CCS)C[N+](=O)[O-],C,364.4

## CC(=O)NCC(CCC(N)=O)S(C)(=O)=O

ion formed,atom,deprotonation enthalpy (kcal/mol)
CC(=O)[N-]CC(CCC(N)=O)S(C)(=O)=O,N,336.7
CC(=O)NCC(CCC([NH-])=O)S(C)(=O)=O,N,342.6
CC(=O)NCC(C[CH-]C(N)=O)S(C)(=O)=O,C,351.7
[CH2-]S(=O)(=O)C(CCC(N)=O)CNC(C)=O,C,355.6
CC(=O)NC[C-](CCC(N)=O)S(C)(=O)=O,C,356.2
[CH2-]C(=O)NCC(CCC(N)=O)S(C)(=O)=O,C,360.3

## CC(=O)NCC(CCC(N)=O)c1ccccc1

ion formed,atom,deprotonation enthalpy (kcal/mol)
CC(=O)[N-]CC(CCC(N)=O)c1ccccc1,N,343.5
CC(=O)NCC(CCC([NH-])=O)c1ccccc1,N,343.8
CC(=O)NCC(C[CH-]C(N)=O)c1ccccc1,C,354.8
[CH2-]C(=O)NCC(CCC(N)=O)c1ccccc1,C,359.6

## CC(=O)NCC(CCO)c1ccccc1

ion formed,atom,deprotonation enthalpy (kcal/mol)
CC(=O)[N-]CC(CCO)c1ccccc1,N,348.7
[CH2-]C(=O)NCC(CCO)c1ccccc1,C,364.3

## CC(=O)NCC(CN)CCBr

ion formed,atom,deprotonation enthalpy (kcal/mol)
CC(=O)[N-]CC(CN)CCBr,N,352.8
[CH2-]C(=O)NCC(CN)CCBr,C,369.8

## CC(=O)NCCC(C)CF

ion formed,atom,deprotonation enthalpy (kcal/mol)
CC(=O)[N-]CCC(C)CF,N,355.0
[CH2-]C(=O)NCCC(C)CF,C,373.6

## CC(=O)NCCC(CS(C)(=O)=O)C1CC1

ion formed,atom,deprotonation enthalpy (kcal/mol)
CC(=O)[N-]CCC(CS(C)(=O)=O)C1CC1,N,348.1
CC(=O)NCCC([CH-]S(C)(=O)=O)C1CC1,C,353.4
[CH2-]S(=O)(=O)CC(CCNC(C)=O)C1CC1,C,357.0
[CH2-]C(=O)NCCC(CS(C)(=O)=O)C1CC1,C,364.1

## CC(=O)OC(CCC(C)C)CC(F)(F)F

ion formed,atom,deprotonation enthalpy (kcal/mol)
[CH2-]C(=O)OC(CCC(C)C)CC(F)(F)F,C,363.8